Computed bond dissociation enthalpy by substituent (isolated molecules, 298.15 K, ±0.5 kcal/mol)

substituent,molecule,product,bond dissociation enthalpy (kcal/mol)
mercapto,COC(=O)CC(=O)S,[CH2]C(=O)OC + O=[C]S,74.7
phenyl,COC(=O)CC(=O)c1ccccc1,[CH2]C(=O)OC + O=[C]c1ccccc1,78.7
4-(trifluoromethyl)phenyl,COC(=O)CC(=O)c1ccc(C(F)(F)F)cc1,[CH2]C(=O)OC + O=[C]c1ccc(C(F)(F)F)cc1,79.3
acetyl,COC(=O)CC(=O)C(C)=O,[CH2]C(=O)OC + CC(=O)[C]=O,79.3
carboxymethyl,COC(=O)CC(=O)CC(=O)O,[CH2]C(=O)OC + O=[C]CC(=O)O,80.9

substituent,molecule,product,bond dissociation enthalpy (kcal/mol)
bromo,O=C(O)COC(=O)c1cccc(Br)c1,O=[C]OCC(=O)O + Brc1c[c]ccc1,108.7
mercapto,O=C(O)COC(=O)c1cccc(S)c1,O=[C]OCC(=O)O + Sc1c[c]ccc1,109.0
carboxy,O=C(O)COC(=O)c1cccc(C(=O)O)c1,O=[C]OCC(=O)O + O=C(O)c1c[c]ccc1,109.2
methylsulfonyl,CS(=O)(=O)c1cccc(C(=O)OCC(=O)O)c1,CS(=O)(=O)c1c[c]ccc1 + O=[C]OCC(=O)O,109.2
methylthio,CSc1cccc(C(=O)OCC(=O)O)c1,CSc1c[c]ccc1 + O=[C]OCC(=O)O,109.3

substituent,molecule,product,bond dissociation enthalpy (kcal/mol)
carbamoyl,NC(=O)c1cccc(CCO)c1,NC(=O)c1cccc([CH]CO)c1 + [H],89.4
fluoro,OCCc1cccc(F)c1,OC[CH]c1cccc(F)c1 + [H],89.9
ethynyl,C#Cc1cccc(CCO)c1,C#Cc1cccc([CH]CO)c1 + [H],90.0
sulfooxy,O=S(=O)(O)Oc1cccc(CCO)c1,O=S(=O)(O)Oc1cccc([CH]CO)c1 + [H],90.5
propargyl,C#CCc1cccc(CCO)c1,C#CCc1cccc([CH]CO)c1 + [H],90.5